A distorted molecule, calculated positions (bohr) and forces (hartree/bohr, ±0.00018). Atoms in the order of the SMILES, hydrogens last

O=[N+]([O-])/N=C/C=C\[C@H]1CO1:

Energy above the relaxed shape: 0.3952 hartree

atom x y z Fx Fy Fz
O1 -5.567 -3.381 1.290 -0.0194 0.0112 0.0354
N2 -5.563 -4.272 -0.841 0.4586 0.3809 0.3402
O3 -6.764 -5.332 -1.781 -0.4405 -0.3797 -0.3435
N4 -3.069 -3.805 -2.142 0.1043 0.0742 -0.0192
C5 -1.438 -1.768 -1.223 -0.2066 -0.0846 0.0810
C6 0.536 -0.495 -1.869 0.1150 -0.0893 -0.1938
C7 2.329 0.973 -1.066 0.0020 0.0478 0.0504
C8 1.545 2.413 1.459 0.0818 -0.1568 -0.1109
C9 3.568 3.466 2.845 0.2669 -0.2216 0.2164
O10 2.425 4.606 1.414 -0.1461 0.3631 -0.1937
H11 -2.124 -0.817 0.469 -0.0252 -0.0143 0.0099
H12 1.251 -1.736 -3.812 -0.0108 0.0400 0.0362
H13 3.955 1.244 -2.423 -0.0155 0.0078 0.0322
H14 -0.138 1.874 1.916 -0.1009 -0.0146 0.0433
H15 3.518 3.386 4.970 0.0004 0.0189 -0.0197
H16 5.981 2.742 1.900 -0.0638 0.0172 0.0359